One bond to hydrogen stretched or pressed: calculated positions (Å) and forces (eV/Å, ±0.009); atoms in the order of the SMILES, hydrogens last

| molecule | bond | relaxed length (Å) | length (Å) | force on H, away from its neighbour (eV/Å) | energy above the relaxed shape (eV) |
| --- | --- | --- | --- | --- | --- |
| O=[N+]([O-])C(O)(O)COc1ccccc1 | C7–H18 | 1.10 | 1.43 | -4.44 | 0.99 |
| CCC=C=CC1CC1 | C6–H16 | 1.08 | 0.95 | 6.59 | 0.37 |

**O=[N+]([O-])C(O)(O)COc1ccccc1**

{"atoms": ["O", "N", "O", "C", "O", "O", "C", "O", "C", "C", "C", "C", "C", "C", "H", "H", "H", "H", "H", "H", "H", "H", "H"],
 "positions": [[3.05, -1.67, 1.12], [2.75, -0.49, 1.24], [3.3, 0.44, 0.7], [1.52, -0.15, 2.16], [1.13, -1.31, 2.75], [1.9, 0.79, 3.07], [0.48, 0.47, 1.25], [0.27, -0.45, 0.21], [-0.64, -0.11, -0.75], [-1.38, 1.07, -0.74], [-2.29, 1.31, -1.77], [-2.46, 0.39, -2.8], [-1.71, -0.78, -2.8], [-0.81, -1.04, -1.78], [1.55, -2.03, 2.26], [2.24, 0.32, 3.84], [-0.42, 0.63, 1.85], [0.96, 1.72, 0.76], [-1.27, 1.8, 0.04], [-2.86, 2.23, -1.77], [-3.16, 0.59, -3.6], [-1.83, -1.5, -3.59], [-0.22, -1.94, -1.76]],
 "forces": [[-0.01, -0.04, 0.02], [0.02, 0.07, -0.03], [0.04, -0.05, 0.02], [0.21, 0.29, -0.14], [-0.07, 0.02, 0.01], [0.0, -0.03, 0.05], [1.2, 2.89, -1.56], [0.16, 0.46, 0.31], [-0.1, 0.0, -0.09], [-0.02, 0.02, 0.0], [0.0, -0.03, -0.03], [0.02, 0.03, 0.04], [-0.01, 0.0, -0.01], [0.02, -0.01, 0.03], [0.02, -0.01, -0.03], [-0.01, 0.0, -0.01], [0.03, 0.26, -0.13], [-1.5, -3.87, 1.57], [0.01, -0.01, 0.01], [0.0, 0.0, 0.0], [-0.01, 0.0, -0.01], [0.0, -0.01, -0.01], [0.0, 0.0, -0.01]]}

**CCC=C=CC1CC1**

{"atoms": ["C", "C", "C", "C", "C", "C", "C", "C", "H", "H", "H", "H", "H", "H", "H", "H", "H", "H", "H", "H"],
 "positions": [[-1.73, -1.83, 1.08], [-0.67, -1.8, 2.17], [0.37, -0.73, 1.98], [0.36, 0.16, 1.02], [0.33, 1.03, 0.05], [0.95, 0.84, -1.28], [0.25, 1.4, -2.49], [1.51, 2.04, -2.0], [-2.26, -0.88, 1.03], [-1.27, -2.0, 0.1], [-2.45, -2.62, 1.26], [-1.14, -1.66, 3.15], [-0.16, -2.77, 2.22], [1.18, -0.7, 2.71], [-0.19, 1.97, 0.21], [1.41, 0.02, -1.39], [0.29, 0.82, -3.4], [-0.68, 1.92, -2.32], [1.43, 2.99, -1.5], [2.41, 1.9, -2.58]],
 "forces": [[0.0, -0.01, -0.01], [0.01, 0.0, -0.01], [-0.01, 0.02, -0.01], [0.01, -0.03, 0.01], [-0.07, 0.13, 0.0], [-3.12, 5.53, 0.8], [-0.02, 0.04, -0.03], [-0.03, 0.07, 0.01], [0.0, 0.02, 0.0], [0.0, 0.01, 0.01], [0.0, -0.01, 0.01], [0.0, 0.0, 0.01], [0.0, 0.0, 0.0], [0.0, 0.0, 0.0], [0.0, -0.02, 0.01], [3.23, -5.69, -0.82], [0.01, 0.0, 0.03], [0.0, 0.0, 0.0], [0.0, -0.02, -0.02], [0.0, -0.01, 0.01]]}